## Calculated conformers (gas phase, atoms numbered as in the SMILES, hydrogens last, ±0.004 eV)

### C#C/C=C/CC(F)(F)F

| conformer | shape | relative energy (eV) |
| --- | --- | --- |
| 1 | C3-C4-C5-C6 121°; C4-C5-C6-F7 58° | 0.000 |
| 2 | C3-C4-C5-C6 1°; C4-C5-C6-F7 -61° | 0.064 |

### C#C/C=C\CC(F)(F)F

| conformer | shape | relative energy (eV) |
| --- | --- | --- |
| 1 | C3-C4-C5-C6 -120°; C4-C5-C6-F7 -177° | 0.000 |
| 2 | C3-C4-C5-C6 0°; C4-C5-C6-F7 180° | 0.243 |

### CC(=O)c1ccnc(Cl)n1

| conformer | shape | relative energy (eV) |
| --- | --- | --- |
| 1 | C1-C2-C4-C5 -180° | 0.000 |
| 2 | C1-C2-C4-C5 0° | 0.250 |

### O=C(O)CC(=O)CCC(=O)CF

| conformer | shape | relative energy (eV) |
| --- | --- | --- |
| 1 | O1-C2-O3-H13 175°; O1-C2-C4-C5 -163°; C2-C4-C5-O6 -18°; C4-C5-C7-C8 149°; C5-C7-C8-C9 -63°; hydrogen bond O3-H···O6 1.75 Å | 0.000 |
| 2 | O1-C2-O3-H13 0°; O1-C2-C4-C5 1°; C2-C4-C5-O6 125°; C4-C5-C7-C8 -142°; C5-C7-C8-C9 63° | 0.008 |
| 3 | O1-C2-O3-H13 -3°; O1-C2-C4-C5 103°; C2-C4-C5-O6 -12°; C4-C5-C7-C8 158°; C5-C7-C8-C9 -65° | 0.047 |
| 4 | O1-C2-O3-H13 1°; O1-C2-C4-C5 19°; C2-C4-C5-O6 85°; C4-C5-C7-C8 80°; C5-C7-C8-C9 -79° | 0.059 |

### C#C[C@@H]1CN[C@H](CN)[C@@H](C)C1

| conformer | shape | relative energy (eV) |
| --- | --- | --- |
| 1 | N5-C6-C7-N8 60°; C6-C7-N8-H20 -166°; C2 on C3 axial; C7 on C6 equatorial; C10 on C9 equatorial | 0.000 |
| 2 | N5-C6-C7-N8 -68°; C6-C7-N8-H20 170°; C2 on C3 axial; C7 on C6 equatorial; C10 on C9 equatorial | 0.024 |
| 3 | N5-C6-C7-N8 50°; C6-C7-N8-H20 -90°; C2 on C3 axial; C7 on C6 equatorial; C10 on C9 equatorial | 0.029 |
| 4 | N5-C6-C7-N8 56°; C6-C7-N8-H20 -169°; C2 on C3 equatorial; C7 on C6 axial; C10 on C9 axial | 0.066 |
| 5 | N5-C6-C7-N8 151°; C6-C7-N8-H20 58°; C2 on C3 axial; C7 on C6 equatorial; C10 on C9 equatorial | 0.144 |

### C#C[C@@H]1CN[C@H](CN)[C@H](C)C1

| conformer | shape | relative energy (eV) |
| --- | --- | --- |
| 1 | N5-C6-C7-N8 55°; C6-C7-N8-H20 74°; C2 on C3 equatorial; C7 on C6 axial; C10 on C9 equatorial | 0.000 |
| 2 | N5-C6-C7-N8 52°; C6-C7-N8-H20 -64°; C2 on C3 equatorial; C7 on C6 axial; C10 on C9 equatorial | 0.048 |
| 3 | N5-C6-C7-N8 146°; C6-C7-N8-H20 -56°; C2 on C3 equatorial; C7 on C6 axial; C10 on C9 equatorial | 0.127 |
| 4 | N5-C6-C7-N8 146°; C6-C7-N8-H20 80°; C2 on C3 equatorial; C7 on C6 axial; C10 on C9 equatorial | 0.141 |
| 5 | N5-C6-C7-N8 -71°; C6-C7-N8-H20 77°; C2 on C3 equatorial; C7 on C6 axial; C10 on C9 equatorial | 0.149 |